# Calculated geometry (gas phase, Å, at the energy minimum)

## C#CC/C=C\C(=O)OCCC#N, C9H9NO2

Rotational constants (GHz): 2.828, 0.350, 0.337

21
C#CC/C=C\C(=O)OCCC#N
C 1.1907 -4.7311 1.3682
C 1.0844 -3.7408 0.6906
C 0.9691 -2.5190 -0.1058
C 1.6014 -1.3550 0.6030
C 1.1106 -0.1180 0.7348
C -0.1810 0.3421 0.1930
O -0.9284 -0.2612 -0.5406
O -0.4401 1.5933 0.6323
C -1.6593 2.1676 0.1606
C -1.5192 2.6665 -1.2712
C -0.4547 3.6612 -1.4002
N 0.3884 4.4467 -1.4873
H 1.2742 -5.6096 1.9579
H -0.0700 -2.3107 -0.3421
H 1.4883 -2.6689 -1.0564
H 2.5644 -1.5578 1.0556
H 1.6716 0.6274 1.2787
H -1.8628 2.9892 0.8402
H -2.4573 1.4310 0.2094
H -1.3105 1.8297 -1.9343
H -2.4599 3.1175 -1.5863

## C=CCOC(=O)CCF, C6H9FO2

Rotational constants (GHz): 3.266, 0.788, 0.726

18
C=CCOC(=O)CCF
C -0.8785 3.1878 0.9802
C -0.1103 2.1781 0.5775
C -0.1704 1.6231 -0.8057
O -0.5818 0.2372 -0.7955
C 0.3859 -0.6430 -0.5040
O 1.5255 -0.3389 -0.2602
C -0.1282 -2.0598 -0.5614
C 0.6476 -2.9705 0.3540
F 0.3483 -2.6530 1.6712
H -1.5979 3.6454 0.3137
H -0.8047 3.5867 1.9811
H 0.6067 1.7228 1.2483
H 0.7980 1.6883 -1.2985
H -0.9255 2.1317 -1.3982
H -1.1889 -2.0805 -0.3226
H -0.0147 -2.4035 -1.5921
H 1.7187 -2.8411 0.2169
H 0.3702 -4.0109 0.1951